Bonds broken and formed (computed, gas phase, 298.15 K, bond dissociation enthalpies in kJ/mol, ±2 kJ/mol)

C#CCCCCCC#C + hydrogen fluoride, F → fluoromethylacetylene, C#CCF + C#CCCCC: ΔH 67 kJ/mol
  broken: C-C in C#CCCCCCC#C 329, F-H in hydrogen fluoride, F 570
  formed: C-F in fluoromethylacetylene, C#CCF 408, C-H in C#CCCCC 424

C#CCCCCCC(=O)O + hydrogen fluoride, F → C#CCCF + CCCC(=O)O: ΔH 47 kJ/mol
  broken: C-C in C#CCCCCCC(=O)O 377, F-H in hydrogen fluoride, F 570
  formed: C-F in C#CCCF 475, C-H in CCCC(=O)O 425